Reaction enthalpies from bond strengths (computed, gas phase, 298.15 K, bond dissociation enthalpies in kcal/mol, ±0.5 kcal/mol)

CC(C)(C)c1cncc(Cl)c1 + water (O) → CC(C)(C)c1cncc(Cl)c1O + hydrogen ([H][H]); broken C-H in CC(C)(C)c1cncc(Cl)c1 112.6, O-H in water (O) 118.6; formed C-O in CC(C)(C)c1cncc(Cl)c1O 113.2, H-H in hydrogen ([H][H]) 104.1; ΔH 231.2 - 217.3 = 13.9 kcal/mol

C=Cc1ccc(C(=O)O)s1 + ammonia (N) → NC(=O)O + 2-vinylthiophene (C=Cc1cccs1); broken C-C in C=Cc1ccc(C(=O)O)s1 111.4, N-H in ammonia (N) 107.2; formed C-N in NC(=O)O 104.0, C-H in 2-vinylthiophene (C=Cc1cccs1) 117.5; ΔH 218.6 - 221.5 = -2.9 kcal/mol